Enthalpies of homolysis (computed, gas phase, 298.15 K, machine-learned potential, ±3 kJ/mol)

CC(C)c1cccc2cc(C(C)(C)C)[nH]c12:

bond,radicals formed,enthalpy of homolysis (kJ/mol)
C-C,C[C](C)c1cc2cccc(C(C)C)c2[nH]1 + [CH3],308.8
C-C,[CH3] + C[CH]c1cccc2cc(C(C)(C)C)[nH]c12,316.6
C-H,C[C](C)c1cccc2cc(C(C)(C)C)[nH]c12 + [H],365.1
N-H,CC(C)c1cccc2c1[N]C(C(C)(C)C)=C2 + [H],375.5
C-H,[CH2]C(C)c1cccc2cc(C(C)(C)C)[nH]c12 + [H],420.2
C-C,C[CH]C + CC(C)(C)c1cc2ccc[c]c2[nH]1,425.3
C-H,[CH2]C(C)(C)c1cc2cccc(C(C)C)c2[nH]1 + [H],426.6
C-C,CC(C)c1cccc2c[c][nH]c12 + C[C](C)C,450.9
C-H,CC(C)c1[c]ccc2cc(C(C)(C)C)[nH]c12 + [H],469.0
C-H,CC(C)c1c[c]cc2cc(C(C)(C)C)[nH]c12 + [H],471.6
C-H,CC(C)c1cc[c]c2cc(C(C)(C)C)[nH]c12 + [H],473.3
C-H,CC(C)c1cccc2[c]c(C(C)(C)C)[nH]c12 + [H],498.9

CC(C)c1cccc2cc(C(F)(F)F)[nH]c12:

bond,radicals formed,enthalpy of homolysis (kJ/mol)
C-C,[CH3] + C[CH]c1cccc2cc(C(F)(F)F)[nH]c12,314.3
C-H,C[C](C)c1cccc2cc(C(F)(F)F)[nH]c12 + [H],362.3
N-H,CC(C)c1cccc2c1[N]C(C(F)(F)F)=C2 + [H],381.4
C-H,[CH2]C(C)c1cccc2cc(C(F)(F)F)[nH]c12 + [H],418.8
C-C,C[CH]C + FC(F)(F)c1cc2ccc[c]c2[nH]1,426.1
C-H,CC(C)c1[c]ccc2cc(C(F)(F)F)[nH]c12 + [H],470.3
C-H,CC(C)c1c[c]cc2cc(C(F)(F)F)[nH]c12 + [H],473.3
C-H,CC(C)c1cc[c]c2cc(C(F)(F)F)[nH]c12 + [H],475.5
C-C,CC(C)c1cccc2c[c][nH]c12 + F[C](F)F,484.7
C-F,CC(C)c1cccc2cc([C](F)F)[nH]c12 + [F],495.6
C-H,CC(C)c1cccc2[c]c(C(F)(F)F)[nH]c12 + [H],505.8

CC(C)c1cccc2cc(C=O)[nH]c12:

bond,radicals formed,enthalpy of homolysis (kJ/mol)
C-C,[CH3] + C[CH]c1cccc2cc(C=O)[nH]c12,313.6
C-H,C[C](C)c1cccc2cc(C=O)[nH]c12 + [H],361.2
C-H,CC(C)c1cccc2cc([C]=O)[nH]c12 + [H],385.1
N-H,CC(C)c1cccc2c1[N]C(C=O)=C2 + [H],392.1
C-H,[CH2]C(C)c1cccc2cc(C=O)[nH]c12 + [H],420.0
C-C,C[CH]C + O=Cc1cc2ccc[c]c2[nH]1,426.7
C-C,CC(C)c1cccc2c[c][nH]c12 + [CH]=O,455.2
C-H,CC(C)c1[c]ccc2cc(C=O)[nH]c12 + [H],470.0
C-H,CC(C)c1c[c]cc2cc(C=O)[nH]c12 + [H],473.3
C-H,CC(C)c1cc[c]c2cc(C=O)[nH]c12 + [H],475.2
C-H,CC(C)c1cccc2[c]c(C=O)[nH]c12 + [H],502.6

CC(C)c1cccc2cc(S(C)(=O)=O)[nH]c12:

bond,radicals formed,enthalpy of homolysis (kJ/mol)
C-S,CC(C)c1cccc2cc([S](=O)=O)[nH]c12 + [CH3],300.7
C-C,[CH3] + C[CH]c1cccc2cc(S(C)(=O)=O)[nH]c12,314.3
C-H,C[C](C)c1cccc2cc(S(C)(=O)=O)[nH]c12 + [H],361.7
C-S,CC(C)c1cccc2c[c][nH]c12 + C[S](=O)=O,372.3
N-H,CC(C)c1cccc2c1[N]C(S(C)(=O)=O)=C2 + [H],386.2
C-H,[CH2]C(C)c1cccc2cc(S(C)(=O)=O)[nH]c12 + [H],419.5
C-C,C[CH]C + CS(=O)(=O)c1cc2ccc[c]c2[nH]1,427.6
C-H,[CH2]S(=O)(=O)c1cc2cccc(C(C)C)c2[nH]1 + [H],433.3
C-H,CC(C)c1[c]ccc2cc(S(C)(=O)=O)[nH]c12 + [H],467.9
C-H,CC(C)c1c[c]cc2cc(S(C)(=O)=O)[nH]c12 + [H],471.1
C-H,CC(C)c1cc[c]c2cc(S(C)(=O)=O)[nH]c12 + [H],474.2
C-H,CC(C)c1cccc2[c]c(S(C)(=O)=O)[nH]c12 + [H],504.1

CCc1cc2cccc(-c3ccccc3)c2[nH]1:

bond,radicals formed,enthalpy of homolysis (kJ/mol)
C-C,[CH3] + [CH2]c1cc2cccc(-c3ccccc3)c2[nH]1,312.8
C-H,C[CH]c1cc2cccc(-c3ccccc3)c2[nH]1 + [H],354.4
N-H,CCC1=Cc2cccc(-c3ccccc3)c2[N]1 + [H],386.0
C-H,[CH2]Cc1cc2cccc(-c3ccccc3)c2[nH]1 + [H],424.1
C-C,[CH2]C + [c]1cc2cccc(-c3ccccc3)c2[nH]1,460.9
C-H,CCc1cc2cccc(-c3[c]cccc3)c2[nH]1 + [H],466.5
C-H,CCc1cc2cccc(-c3c[c]ccc3)c2[nH]1 + [H],470.2
C-H,CCc1cc2cccc(-c3cc[c]cc3)c2[nH]1 + [H],472.2
C-H,CCc1cc2c[c]cc(-c3ccccc3)c2[nH]1 + [H],472.6
C-H,CCc1cc2cc[c]c(-c3ccccc3)c2[nH]1 + [H],473.4
C-H,CCc1cc2[c]ccc(-c3ccccc3)c2[nH]1 + [H],473.5
C-C,CCc1cc2ccc[c]c2[nH]1 + [c]1ccccc1,500.4
C-H,CCc1[c]c2cccc(-c3ccccc3)c2[nH]1 + [H],500.4

CCc1cc2cccc(C(=O)O)c2[nH]1:

bond,radicals formed,enthalpy of homolysis (kJ/mol)
C-C,[CH3] + [CH2]c1cc2cccc(C(=O)O)c2[nH]1,313.2
C-H,C[CH]c1cc2cccc(C(=O)O)c2[nH]1 + [H],354.3
N-H,CCC1=Cc2cccc(C(=O)O)c2[N]1 + [H],419.0
C-H,[CH2]Cc1cc2cccc(C(=O)O)c2[nH]1 + [H],424.9
C-O,CCc1cc2cccc([C]=O)c2[nH]1 + [OH],460.2
C-C,[CH2]C + O=C(O)c1cccc2c[c][nH]c12,462.6
O-H,CCc1cc2cccc(C([O])=O)c2[nH]1 + [H],463.9
C-C,CCc1cc2ccc[c]c2[nH]1 + O=[C]O,471.2
C-H,CCc1cc2[c]ccc(C(=O)O)c2[nH]1 + [H],471.6
C-H,CCc1cc2c[c]cc(C(=O)O)c2[nH]1 + [H],474.2
C-H,CCc1cc2cc[c]c(C(=O)O)c2[nH]1 + [H],477.1
C-H,CCc1[c]c2cccc(C(=O)O)c2[nH]1 + [H],502.3

CCc1cc2cccc(C(C)=O)c2[nH]1:

bond,radicals formed,enthalpy of homolysis (kJ/mol)
C-C,[CH3] + [CH2]c1cc2cccc(C(C)=O)c2[nH]1,313.7
C-H,C[CH]c1cc2cccc(C(C)=O)c2[nH]1 + [H],354.8
C-C,CCc1cc2cccc([C]=O)c2[nH]1 + [CH3],361.3
C-H,[CH2]C(=O)c1cccc2cc(CC)[nH]c12 + [H],404.1
N-H,CCC1=Cc2cccc(C(C)=O)c2[N]1 + [H],405.4
C-H,[CH2]Cc1cc2cccc(C(C)=O)c2[nH]1 + [H],425.5
C-C,CCc1cc2ccc[c]c2[nH]1 + C[C]=O,437.4
C-C,[CH2]C + CC(=O)c1cccc2c[c][nH]c12,462.5
C-H,CCc1cc2cc[c]c(C(C)=O)c2[nH]1 + [H],470.0
C-H,CCc1cc2[c]ccc(C(C)=O)c2[nH]1 + [H],472.0
C-H,CCc1cc2c[c]cc(C(C)=O)c2[nH]1 + [H],473.6
C-H,CCc1[c]c2cccc(C(C)=O)c2[nH]1 + [H],501.4

CCc1cc2cccc(C(C)C)c2[nH]1:

bond,radicals formed,enthalpy of homolysis (kJ/mol)
C-C,[CH3] + [CH2]c1cc2cccc(C(C)C)c2[nH]1,313.5
C-C,C[CH]c1cccc2cc(CC)[nH]c12 + [CH3],316.3
C-H,C[CH]c1cc2cccc(C(C)C)c2[nH]1 + [H],356.7
C-H,CCc1cc2cccc([C](C)C)c2[nH]1 + [H],365.3
N-H,CCC1=Cc2cccc(C(C)C)c2[N]1 + [H],374.9
C-H,[CH2]C(C)c1cccc2cc(CC)[nH]c12 + [H],420.3
C-H,[CH2]Cc1cc2cccc(C(C)C)c2[nH]1 + [H],423.3
C-C,CCc1cc2ccc[c]c2[nH]1 + C[CH]C,423.9
C-C,[CH2]C + CC(C)c1cccc2c[c][nH]c12,459.9
C-H,CCc1cc2cc[c]c(C(C)C)c2[nH]1 + [H],469.0
C-H,CCc1cc2c[c]cc(C(C)C)c2[nH]1 + [H],471.7
C-H,CCc1cc2[c]ccc(C(C)C)c2[nH]1 + [H],473.4
C-H,CCc1[c]c2cccc(C(C)C)c2[nH]1 + [H],500.6